## Enthalpies of homolysis (calculated, isolated molecules, 298.15 K, ±0.5 kcal/mol)

### CS(=O)CCl

bond: radicals formed | enthalpy of homolysis (kcal/mol)
- C-S: C[S]=O + [CH2]Cl | 49.8
- C-S: [CH3] + O=[S]CCl | 55.5
- C-Cl: [CH2]S(C)=O + [Cl] | 81.5
- C-H: CS(=O)[CH]Cl + [H] | 97.5
- C-H: [CH2]S(=O)CCl + [H] | 102.0

### C=CC1CCN(c2ccccc2)C1

- C-H: C=C[C]1CCN(c2ccccc2)C1 + [H] | 83.1
- C-H: C=CC1[CH]N(c2ccccc2)CC1 + [H] | 89.3
- C-H: C=CC1C[CH]N(c2ccccc2)C1 + [H] | 89.5
- C-N: C=CC1CC[N]C1 + [c]1ccccc1 | 95.8
- C-H: C=CC1[CH]CN(c2ccccc2)C1 + [H] | 98.6
- C-C: [CH]=C + [CH]1CCN(c2ccccc2)C1 | 99.1
- C-H: C=[C]C1CCN(c2ccccc2)C1 + [H] | 108.3
- C-H: [CH]=CC1CCN(c2ccccc2)C1 + [H] | 111.3
- C-H: C=CC1CCN(c2c[c]ccc2)C1 + [H] | 112.1
- C-H: C=CC1CCN(c2[c]cccc2)C1 + [H] | 112.5
- C-H: C=CC1CCN(c2cc[c]cc2)C1 + [H] | 113.8

### CON1CCC(CO)C1

- N-O: C[O] + OCC1CC[N]C1 | 53.9
- C-O: [CH3] + [O]N1CCC(CO)C1 | 54.1
- C-C: CON1C[CH]CC1 + [CH2]O | 86.5
- C-H: CON1CCC([CH]O)C1 + [H] | 92.7
- C-H: CON1[CH]C(CO)CC1 + [H] | 93.9
- C-H: CON1[CH]CC(CO)C1 + [H] | 94.7
- C-O: [CH2]C1CCN(OC)C1 + [OH] | 96.8
- C-H: [CH2]ON1CCC(CO)C1 + [H] | 97.2
- C-H: CON1CC[C](CO)C1 + [H] | 97.9
- C-H: CON1C[CH]C(CO)C1 + [H] | 98.8
- O-H: CON1CCC(C[O])C1 + [H] | 106.0

### NCc1ccc(S)nn1

- C-N: [NH2] + [CH2]c1ccc(S)nn1 | 75.1
- C-H: N[CH]c1ccc(S)nn1 + [H] | 76.6
- C-S: NCc1cc[c]nn1 + [SH] | 86.0
- S-H: NCc1ccc([S])nn1 + [H] | 86.6
- C-C: [CH2]N + Sc1cc[c]nn1 | 94.6
- N-H: [NH]Cc1ccc(S)nn1 + [H] | 99.7
- C-H: NCc1c[c]c(S)nn1 + [H] | 111.3
- C-H: NCc1[c]cc(S)nn1 + [H] | 111.6

### Cn1cnnc1

- C-N: [CH3] + C1=NN=C[N]1 | 87.5
- C-H: [CH2]n1cnnc1 + [H] | 95.5
- C-H: Cn1[c]nnc1 + [H] | 118.5

### C#CCC1CC1C

- C-H: C#C[CH]C1CC1C + [H] | 85.9
- C-C: C#C[CH2] + CC1[CH]C1 | 87.4
- C-H: C#CCC1CC1[CH2] + [H] | 98.3
- C-C: C#CCC1[CH]C1 + [CH3] | 98.7
- C-H: C#CCC1C[C]1C + [H] | 106.2
- C-H: C#CC[C]1CC1C + [H] | 107.1
- C-H: C#CCC1[CH]C1C + [H] | 109.1
- C-C: [C]#C + [CH2]C1CC1C | 121.8
- C-H: [C]#CCC1CC1C + [H] | 133.2

### O=CCc1ccc2cc(F)cnc2n1

- C-C: [CH]=O + [CH2]c1ccc2cc(F)cnc2n1 | 72.0
- C-H: O=C[CH]c1ccc2cc(F)cnc2n1 + [H] | 84.5
- C-H: O=[C]Cc1ccc2cc(F)cnc2n1 + [H] | 89.5
- C-C: [CH2]C=O + Fc1cnc2n[c]ccc2c1 | 91.2
- C-H: O=CCc1ccc2cc(F)[c]nc2n1 + [H] | 106.7
- C-H: O=CCc1c[c]c2cc(F)cnc2n1 + [H] | 112.6
- C-H: O=CCc1[c]cc2cc(F)cnc2n1 + [H] | 113.7
- C-H: O=CCc1ccc2[c]c(F)cnc2n1 + [H] | 115.0
- C-F: O=CCc1ccc2c[c]cnc2n1 + [F] | 125.5

### CC#CCN(C)C=C[Si](C)(C)C

- C-N: [CH2]C#CC + C[N]C=C[Si](C)(C)C | 57.7
- C-N: CC#CC[N]C=C[Si](C)(C)C + [CH3] | 70.8
- C-H: CC#C[CH]N(C)C=C[Si](C)(C)C + [H] | 79.7
- C-Si: CC#CCN(C)C=C[Si](C)C + [CH3] | 90.8
- C-H: [CH2]C#CCN(C)C=C[Si](C)(C)C + [H] | 91.1
- C-H: [CH2]N(C=C[Si](C)(C)C)CC#CC + [H] | 92.2
- C-N: CC#CC[N]C + [CH]=C[Si](C)(C)C | 96.3
- C-H: [CH2][Si](C)(C)C=CN(C)CC#CC + [H] | 101.2
- C-H: CC#CCN(C)C=[C][Si](C)(C)C + [H] | 104.5
- C-Si: [CH]=CN(C)CC#CC + C[Si](C)C | 106.1
- C-H: CC#CCN(C)[C]=C[Si](C)(C)C + [H] | 106.5
- C-C: [C]#CC + [CH2]N(C)C=C[Si](C)(C)C | 113.5
- C-C: [CH3] + [C]#CCN(C)C=C[Si](C)(C)C | 125.0